Isomers, computed (isolated molecules, 298.15 K, from a machine-learned potential, ±0.2 kcal/mol)

C12H27OPSi

isomer: enthalpy above the lowest of these (kcal/mol)
C[C@H]1CCC[C@@H]([P@](C)C[Si](C)(C)C)CO1: 0.0
C[C@H]1CCC[C@H]([P@](C)C[Si](C)(C)C)CO1: 0.1
C[C@H]1CCC[C@H]([P@@](C)C[Si](C)(C)C)CO1: 0.3
C[C@H]1CCC[C@@H]([P@@](C)C[Si](C)(C)C)CO1: 0.9

C5H8ClNO2S

C[S@](=O)[C@H]1NC(=O)[C@@H]1CCl: 0.0
C[S@](=O)[C@@H]1NC(=O)[C@H]1CCl: 0.1
C[S@](=O)[C@H]1NC(=O)[C@H]1CCl: 1.3
C[S@](=O)[C@@H]1NC(=O)[C@@H]1CCl: 2.9